Conformers of CC(=O)[C@H]1[C@H](CCO)C[C@@H](B(O)O)[C@@H]1CCl, computed (isolated molecules, atoms numbered as in the SMILES, hydrogens last, ±0.1 kcal/mol)

conformer,shape,energy above the lowest (kcal/mol)
1,C1-C2-C4-C5 -34°; C4-C5-C6-C7 170°; C5-C6-C7-O8 -65°; C6-C7-O8-H26 175°; C9-C10-B11-O12 174°,0.00
2,C1-C2-C4-C5 -92°; C4-C5-C6-C7 57°; C5-C6-C7-O8 54°; C6-C7-O8-H26 -94°; C9-C10-B11-O12 61°; hydrogen bond O8-H···O3 2.03 Å,1.28
3,C1-C2-C4-C5 114°; C4-C5-C6-C7 -180°; C5-C6-C7-O8 78°; C6-C7-O8-H26 -66°; C9-C10-B11-O12 2°,5.24
4,C1-C2-C4-C5 -37°; C4-C5-C6-C7 79°; C5-C6-C7-O8 -54°; C6-C7-O8-H26 -65°; C9-C10-B11-O12 -113°,5.49
5,C1-C2-C4-C5 135°; C4-C5-C6-C7 68°; C5-C6-C7-O8 175°; C6-C7-O8-H26 -177°; C9-C10-B11-O12 70°,6.09